Electron affinities of radicals, calculated (gas phase, 298.15 K, from a machine-learned potential, ±0.5 kcal/mol)

radical: anion | electron affinity (kcal/mol)
C=C[C](N=C=O)S(C)(=O)=O: C=C[C-](N=C=O)S(C)(=O)=O | 51.5
[CH2]S(=O)(=O)C(C=C)N=C=O: C=CC(N=C=O)S([CH2-])(=O)=O | 64.6